**Calculated acidities (isolated molecules, 298.15 K, ±0.5 kcal/mol)**

O=CC=CC=CO

ion formed,atom,deprotonation enthalpy (kcal/mol)
O=CC=CC=C[O-],O,324.8

CC1CCC(C(F)(F)F)C(CO)C1

ion formed,atom,deprotonation enthalpy (kcal/mol)
CC1CCC(C(F)(F)F)C(C[O-])C1,O,369.2

O=C1CC(Cc2ccccc2)CN1Cl

ion formed,atom,deprotonation enthalpy (kcal/mol)
O=C1[CH-]C(Cc2ccccc2)CN1Cl,C,359.9

CC(=O)OC(CO)OP(=O)(O)O

ion formed,atom,deprotonation enthalpy (kcal/mol)
CC(=O)OC(CO)OP(=O)([O-])O,O,320.5

Nc1cccc(C(=O)Cc2ccccc2)c1

ion formed,atom,deprotonation enthalpy (kcal/mol)
Nc1cccc(C(=O)[CH-]c2ccccc2)c1,C,346.2
[NH-]c1cccc(C(=O)Cc2ccccc2)c1,N,358.9

O=Cc1cc(Cl)cc(CO)c1

ion formed,atom,deprotonation enthalpy (kcal/mol)
O=Cc1cc(Cl)cc(C[O-])c1,O,357.3

C#Cc1cccc(NC(=O)CCC)c1

ion formed,atom,deprotonation enthalpy (kcal/mol)
C#Cc1cccc([N-]C(=O)CCC)c1,N,344.2
C#Cc1cccc(NC(=O)[CH-]CC)c1,C,363.5
[C-]#Cc1cccc(NC(=O)CCC)c1,C,368.2

N#CCc1ccc(C(N)=O)cc1

ion formed,atom,deprotonation enthalpy (kcal/mol)
N#C[CH-]c1ccc(C(N)=O)cc1,C,339.0
N#CCc1ccc(C([NH-])=O)cc1,N,348.6

C#CC(N)C(=O)NCN(C)C

ion formed,atom,deprotonation enthalpy (kcal/mol)
C#CC(N)C(=O)[N-]CN(C)C,N,351.2
C#C[C-](N)C(=O)NCN(C)C,C,355.9
[C-]#CC(N)C(=O)NCN(C)C,C,362.7
C#CC([NH-])C(=O)NCN(C)C,N,371.4